Geometry, calculated (gas phase, Å, at the energy minimum)

19
C5H8F3NO2
C -0.277 -0.510 1.369
F -1.923 1.133 1.559
H 1.268 -0.209 -2.438
C 0.685 0.674 -2.158
N 0.650 -0.823 2.186
C -0.195 -0.516 -0.124
C -1.572 -0.081 2.008
H 1.221 1.561 -2.503
H -0.526 0.569 -3.684
H 1.515 0.797 -0.199
H -1.196 -0.565 -0.547
H 2.398 -1.429 2.230
F -2.558 -0.922 1.666
H 0.348 -1.410 -0.430
H -0.034 1.621 -0.386
F -1.524 -0.028 3.329
O 1.806 -1.203 1.509
O -0.614 0.616 -2.732
C 0.527 0.726 -0.655
SMILES: OCCC/C(=N\O)C(F)(F)F

23
C8H11NO3
H -0.337 -0.765 1.757
O 1.784 -0.895 -1.889
H -3.091 3.139 0.767
C 1.250 0.087 0.557
C -0.758 1.209 -0.495
H -0.819 1.854 1.589
C 0.596 -2.375 0.703
H -3.298 2.505 -1.884
H -0.081 -2.307 -0.155
H 1.316 1.001 1.147
C -2.572 2.234 -1.140
C 0.667 -1.037 1.422
C 0.418 0.370 -0.660
H 0.194 -3.128 1.379
H 1.820 -1.127 -2.819
H 2.260 -0.172 0.248
C -1.248 1.856 0.602
O 1.870 -2.837 0.295
C -2.435 2.526 0.176
H 1.294 -1.148 2.307
N 0.633 -0.083 -1.844
H 2.100 -2.342 -0.497
O -1.564 1.433 -1.566
SMILES: OCCC/C(=N\O)c1ccco1

25
C9H12N2O2
H -0.018 -1.716 1.159
H -1.324 1.791 -1.894
H -0.888 -0.968 3.317
H -1.146 0.273 2.095
H 1.278 -1.560 2.343
H 1.953 0.615 1.393
C -1.566 0.138 -3.239
C 0.174 -1.218 -1.674
N 0.108 1.941 0.088
O 0.301 0.646 3.528
C -0.379 -0.253 2.673
H 0.859 -1.818 -1.094
H 2.035 -0.658 0.197
N -1.269 -1.118 -3.595
C -0.139 0.089 -1.310
O 0.673 2.481 1.256
C -1.041 0.776 -2.127
C 0.564 -0.997 1.741
H 0.531 1.415 2.999
C 1.348 -0.069 0.805
C 0.452 0.719 -0.105
C -0.411 -1.768 -2.811
H -2.264 0.659 -3.881
H -0.175 -2.783 -3.101
H 0.345 3.383 1.235
SMILES: OCCC/C(=N\O)c1ccncc1